Computed reaction enthalpies from bond strengths (isolated molecules, 298.15 K, bond dissociation enthalpies in kcal/mol, machine-learned potential, ±0.5 kcal/mol):

CSC(O)C=CNC(C)=O + Br -> CBr + CSC(O)C=CNC=O
Broken: C-C in CSC(O)C=CNC(C)=O 89.4, Br-H in Br 87.2
Formed: C-Br in CBr 70.2, C-H in CSC(O)C=CNC=O 92.4
ΔH = 176.6 - 162.6 = 14.0 kcal/mol